Computed bonds broken and formed (isolated molecules, 298.15 K, bond dissociation enthalpies in kJ/mol, ±2 kJ/mol)

COC(=S)CSC + [H][H] → CO + CSCC=S
Broken: O-C in COC(=S)CSC 402, H-H in [H][H] 435
Formed: O-H in CO 438, C-H in CSCC=S 390
ΔH = 837 - 828 = 9 kJ/mol

CC(C)C1CC(S)CO1 + ClCl → Cl + CC(C)C1CC(S)(Cl)CO1
Broken: H-C in CC(C)C1CC(S)CO1 388, Cl-Cl in ClCl 242
Formed: H-Cl in Cl 431, C-Cl in CC(C)C1CC(S)(Cl)CO1 321
ΔH = 630 - 752 = -122 kJ/mol

O=C(NCCl)c1cccc(O)c1 + [H][H] → O=C(NCCl)c1ccccc1 + O
Broken: C-O in O=C(NCCl)c1cccc(O)c1 470, H-H in [H][H] 435
Formed: C-H in O=C(NCCl)c1ccccc1 473, O-H in O 496
ΔH = 905 - 969 = -64 kJ/mol